## Geometry (computed, gas phase, Å, at the energy minimum)

24
C8H10N4S2
C 0.5719 -2.9754 -1.3434
C -1.2412 -1.2935 -0.0586
N 1.5234 2.6062 1.2348
C -0.9902 -0.0271 -0.8791
H -1.9626 -1.9335 -0.5645
N 2.3012 -0.1943 -2.4511
H -1.1686 3.7474 2.3886
H -1.9434 0.4771 -1.0436
N 2.0460 1.9430 0.2154
H 0.7881 -2.2023 -2.0784
H -1.6417 -1.0256 0.9184
C 0.2354 2.4027 1.5368
H 1.4747 -3.5672 -1.2158
C -0.3122 3.1537 2.7021
H -0.5676 -0.2808 -1.8505
H -0.6602 2.4509 3.4574
H -0.8396 -4.8451 -1.0357
H 0.4518 3.7975 3.1242
S -0.7524 -3.9808 -2.0533
C 1.2630 1.1083 -0.4632
C -0.0921 0.9176 -0.1456
C 1.8725 0.4009 -1.5558
N -0.5981 1.5822 0.8799
S 0.2417 -2.2620 0.2810

Structure: Cc1nnc(C#N)c(CCSCS)n1

33
C14H15ClO3
H 0.6603 0.1728 -2.3400
H 0.0048 -0.2634 -6.6429
C -1.6846 -1.9319 2.2681
C -0.4857 0.5141 -6.0691
Cl -3.1902 -2.3226 4.4756
H -0.4731 -1.5908 0.5312
O -1.3523 2.0740 -4.1633
C -0.5626 1.2170 -3.8481
H 0.5186 0.7455 3.9699
C -1.9042 -1.5717 3.5926
H 1.5348 1.2321 1.8853
O 0.9113 0.5493 0.0492
H 0.3938 2.5316 0.2965
H -0.2083 1.4980 -6.4378
H 3.2790 -0.1742 0.6621
C -0.0477 0.9739 -2.4852
H -2.3129 -2.6773 1.8035
H 3.6531 -2.2312 1.8975
H -1.1787 2.5294 -1.6863
C -0.0355 1.5867 -0.0631
C -0.4660 1.7395 -1.4779
C -0.0949 -0.0083 3.4927
H 1.9751 -2.1054 2.6630
H -1.5661 0.4087 -6.1210
C 2.5161 -0.5644 1.3250
O -0.0337 0.3431 -4.7229
C -0.6548 -1.3235 1.5631
C 0.1466 -0.3562 2.1681
H -0.9156 1.3793 0.5584
C 2.7218 -1.6936 1.9982
C 1.2762 0.2813 1.3967
C -1.1168 -0.6151 4.2162
H -1.3080 -0.3468 5.2445

Structure: C=C[C@@H](OC/C=C/C(=O)OC)c1ccc(Cl)cc1

33
C14H15ClO3
H 1.0603 1.2207 -0.1982
H -0.3434 0.4839 1.4313
C 3.8579 0.4912 -3.0994
C -1.2260 -1.4697 1.4430
Cl 5.6358 -1.3576 -3.9458
C 0.7518 0.4536 -0.9219
H -1.3909 2.7300 -2.4680
H 3.7917 -2.8165 -2.3595
C 2.3607 -1.3647 -1.6606
H -4.8675 0.9641 3.8757
C 3.4877 -1.7802 -2.3643
H 4.4463 1.2025 -3.6595
C -0.2515 1.0624 -1.8614
H -0.6241 0.4030 -2.6375
H 2.4295 1.9305 -2.4211
C -4.2246 0.4873 4.6110
C 2.7290 0.8907 -2.3982
C 4.2271 -0.8479 -3.0751
H -2.3574 -2.4751 2.9062
H -0.7858 -2.3902 1.0799
C -2.0969 -1.5293 2.4557
O -3.5556 -0.6362 4.0298
C -0.7750 -0.2376 0.7303
H -4.8095 0.0864 5.4303
C 1.9735 -0.0290 -1.6709
O 0.1955 -0.6435 -0.2208
C -0.6733 2.3217 -1.7713
H 1.7813 -2.0805 -1.0984
O -2.5795 0.8032 2.6055
H -3.5004 1.2125 4.9722
H -0.3071 2.9774 -0.9916
H -1.6173 0.2635 0.2466
C -2.7426 -0.3266 3.0060

Structure: C=C[C@@H](OC/C=C\C(=O)OC)c1ccc(Cl)cc1